Tautomeric equilibria (calculated, isolated molecules, 298.15 K, ±0.5 kcal/mol):

{"tautomer_a": "CCCC(=O)c1ccccc1", "tautomer_b": "CCC=C(O)c1ccccc1", "delta_h_a_to_b_kcal_per_mol": 11.5, "delta_g_a_to_b_kcal_per_mol": 11.4, "b_at_equilibrium": "<1"}
{"tautomer_a": "CN(C)C(=O)CC(C)(C)C", "tautomer_b": "CN(C)C(O)=CC(C)(C)C", "delta_h_a_to_b_kcal_per_mol": 24.0, "delta_g_a_to_b_kcal_per_mol": 25.1, "b_at_equilibrium": "<1"}